# Conformers (calculated, isolated molecules, atoms numbered as in the SMILES, hydrogens last, from a machine-learned potential, ±0.4 kJ/mol)

## CO[C@H]1C=C[C@@H](Cl)C=C1

conformer: shape; relative energy (kJ/mol)
- 1: C1-O2-C3-C4 -63°; 0.00
- 2: C1-O2-C3-C4 78°; 6.37

## CO[C@H]1C=C[C@H](Cl)C=C1

- 1: C1-O2-C3-C4 -64°; 0.00
- 2: C1-O2-C3-C4 158°; 3.87

## CO[C@H]1C=C[C@@H](N)C=C1

conformer: shape | relative energy (kJ/mol)
- 1: C1-O2-C3-C4 -63°; C5-C6-N7-H17 70° | 0.00
- 2: C1-O2-C3-C4 159°; C5-C6-N7-H17 56° | 4.05
- 3: C1-O2-C3-C4 -63°; C5-C6-N7-H17 -61° | 8.19
- 4: C1-O2-C3-C4 79°; C5-C6-N7-H17 -61° | 14.38

## CO[C@H]1C=C[C@H](N)C=C1

- 1: C1-O2-C3-C4 -63°; C5-C6-N7-H17 175° | 0.00
- 2: C1-O2-C3-C4 76°; C5-C6-N7-H17 -69° | 4.84
- 3: C1-O2-C3-C4 -63°; C5-C6-N7-H17 176° | 9.23
- 4: C1-O2-C3-C4 160°; C5-C6-N7-H17 177° | 13.89

## CO[C@H]1C=C[C@@H]([S@@](C)=O)C=C1

- 1: C1-O2-C3-C4 -64°; C5-C6-S7-C8 68° | 0.00
- 2: C1-O2-C3-C4 162°; C5-C6-S7-C8 70° | 1.65
- 3: C1-O2-C3-C4 77°; C5-C6-S7-C8 70° | 2.18
- 4: C1-O2-C3-C4 -64°; C5-C6-S7-C8 -62° | 6.78
- 5: C1-O2-C3-C4 73°; C5-C6-S7-C8 -172° | 10.59

## CO[C@H]1C=C[C@H]([S@@](C)=O)C=C1

- 1: C1-O2-C3-C4 -62°; C5-C6-S7-C8 -59° | 0.00
- 2: C1-O2-C3-C4 77°; C5-C6-S7-C8 -59° | 4.26
- 3: C1-O2-C3-C4 -64°; C5-C6-S7-C8 63° | 4.86
- 4: C1-O2-C3-C4 -63°; C5-C6-S7-C8 -179° | 7.02
- 5: C1-O2-C3-C4 158°; C5-C6-S7-C8 64° | 8.05